# Conformers of CN[C@@H]1CCNC[C@@H]1O[C@H]1CC[C@@H]2[C@H](C)[C@H](NO)CN[C@@H]2O1, computed (gas phase, atoms numbered as in the SMILES, hydrogens last, ±0.4 kJ/mol)

conformer: shape | relative energy (kJ/mol)
1: C1-N2-C3-C4 -75°; C7-C8-O9-C10 173°; C8-O9-C10-C11 -177°; C14-C16-N17-O18 82°; C16-N17-O18-H48 -128° | 0.00
2: C1-N2-C3-C4 -81°; C7-C8-O9-C10 -8°; C8-O9-C10-C11 161°; C14-C16-N17-O18 72°; C16-N17-O18-H48 -129°; hydrogen bond N2-H···O22 2.07 Å | 2.43
3: C1-N2-C3-C4 -167°; C7-C8-O9-C10 -177°; C8-O9-C10-C11 -170°; C14-C16-N17-O18 83°; C16-N17-O18-H48 -127° | 7.42
4: C1-N2-C3-C4 -75°; C7-C8-O9-C10 121°; C8-O9-C10-C11 174°; C14-C16-N17-O18 177°; C16-N17-O18-H48 -125°; hydrogen bond N2-H···O9 2.25 Å | 8.75
5: C1-N2-C3-C4 -134°; C7-C8-O9-C10 91°; C8-O9-C10-C11 165°; C14-C16-N17-O18 -180°; C16-N17-O18-H48 -125° | 16.59